**Isomers of C9H11N3O3 (computed, isolated molecules, 298.15 K, ±0.2 kcal/mol)**

| isomer | relative enthalpy (kcal/mol) |
| --- | --- |
| COC(=O)O/N=C\c1ccc(NN)cc1 | 2.3 |
| COC(=O)O/N=C/c1ccc(NN)cc1 | 0.0 |